Calculated acidities (gas phase, 298.15 K, ±0.5 kcal/mol):

CC(C)(C)CC(N)(C#N)CCO:

{"ion_formed": "CC(C)(C)CC(N)(C#N)CC[O-]", "atom": "O", "deprotonation_enthalpy_kcal_per_mol": 357.8}
{"ion_formed": "CC(C)(C)CC([NH-])(C#N)CCO", "atom": "N", "deprotonation_enthalpy_kcal_per_mol": 362.3}

CN(CCN)C(=O)CCN:

{"ion_formed": "CN(CCN)C(=O)[CH-]CN", "atom": "C", "deprotonation_enthalpy_kcal_per_mol": 370.8}
{"ion_formed": "CN(CC[NH-])C(=O)CCN", "atom": "N", "deprotonation_enthalpy_kcal_per_mol": 385.2}
{"ion_formed": "CN(CCN)C(=O)CC[NH-]", "atom": "N", "deprotonation_enthalpy_kcal_per_mol": 392.6}

CN(CS)C(=O)CCC#N:

{"ion_formed": "CN(C[S-])C(=O)CCC#N", "atom": "S", "deprotonation_enthalpy_kcal_per_mol": 334.9}
{"ion_formed": "CN(CS)C(=O)[CH-]CC#N", "atom": "C", "deprotonation_enthalpy_kcal_per_mol": 355.1}
{"ion_formed": "CN(CS)C(=O)C[CH-]C#N", "atom": "C", "deprotonation_enthalpy_kcal_per_mol": 366.0}